Computed geometry (gas phase, Å, at the energy minimum):

31
C12H15NO3
O -2.2052 0.9592 -2.4778
C 2.6619 -0.3450 0.2416
C -1.7752 2.2974 -2.7817
C 0.2225 -0.8356 -0.1097
H -1.1581 -0.5819 3.0731
H -3.6255 1.6053 0.0680
N 4.2807 -2.0600 0.7113
H 3.5663 -3.9843 0.7861
H -1.4665 -1.8450 1.8725
C 1.9668 -2.6133 0.3622
H -0.4039 -1.6829 -0.3913
H -2.9235 3.2253 -0.1061
H 1.2121 -3.3868 0.3075
H 2.4613 0.7076 0.0870
C -2.9077 2.0556 -1.8933
H 4.7632 -0.0661 0.5804
C -0.7383 -1.1141 2.2224
H 0.2152 -0.1260 -0.9367
C 3.9514 -0.7791 0.5161
H 0.1562 -1.6418 2.5494
H -1.9675 2.6093 -3.7996
H 0.2897 0.6237 1.4684
O -1.6219 0.4828 0.7144
O -0.4473 2.2523 -0.0334
C 1.6310 -1.2794 0.1591
H -0.8207 2.5719 -2.3552
C -2.8224 2.1782 -0.3900
H -3.9025 2.2043 -2.2981
C 3.2896 -2.9493 0.6301
C -0.3865 -0.1529 1.1133
C -1.4952 1.6704 0.1098

Structure: C[C@@H](Cc1ccncc1)OC(=O)C[C@H]1CO1

18
C10H7N
C 0.4500 -0.0367 -0.7088
C 2.8072 0.0877 -0.2929
H -1.0533 -0.2223 -2.3781
C 2.5648 0.1851 1.0904
C 0.2308 0.0615 0.6832
H -5.4459 -0.2574 -0.4979
H 1.9602 -0.0965 -2.2551
H 3.4016 0.2713 1.7688
C -3.1816 -0.1557 -0.3960
H 1.0952 0.2497 2.6608
N -1.1232 0.0252 0.8919
H 3.8266 0.1002 -0.6510
C -4.3868 -0.2094 -0.4432
H -1.5904 0.0728 1.7773
C -0.8327 -0.1337 -1.3291
C -1.7680 -0.0934 -0.3248
C 1.2789 0.1738 1.5982
C 1.7664 -0.0225 -1.1939

Structure: C#Cc1cc2ccccc2[nH]1

29
C8H16ClNO2S
C -2.2474 -0.1975 -0.0275
H 1.0522 1.2435 -0.4030
O 3.5075 0.2682 0.3740
H 1.3266 -0.5564 -2.2937
H -0.3600 0.0909 2.0399
H 1.7726 -1.4331 -0.1787
H -0.0006 1.7931 1.7870
H 3.0690 -1.2282 2.2992
S 2.4522 0.6377 1.2656
C 0.8166 -0.9176 -0.2526
Cl 0.1716 -2.5760 -2.2707
C 0.9126 0.4831 0.3718
H 2.3266 -0.1415 3.3416
H -1.5394 1.8499 -0.1624
N 2.3399 -0.5393 2.4140
C -1.6148 1.0592 0.5887
H -1.8639 -1.0842 0.4778
C 0.4518 -0.8806 -1.7319
H -2.3800 -1.3441 -1.8455
C -0.7253 -0.0102 -2.1389
H -3.3181 -0.1891 0.1808
C -2.0911 -0.3357 -1.5458
H -2.8040 0.3417 -2.0215
H 0.0953 -1.5126 0.3008
O 2.4563 1.9015 1.9332
C -0.2593 0.8662 1.2753
H -0.4588 1.0244 -1.9081
H -0.8021 -0.0607 -3.2257
H -2.2859 1.4473 1.3560

Structure: NS(=O)(=O)[C@@H]1CCCCC[C@H](Cl)C1

33
C8H19NO3SSi
H -0.0602 -0.0490 1.9801
N 2.8607 0.5414 -0.4667
C 3.3410 -0.8323 -0.5247
O -0.9277 0.6529 -2.2453
H -0.5500 -2.0838 -0.7344
O 0.6396 0.4939 0.1107
C 1.9464 0.8341 0.5803
H -1.3216 -2.6062 0.7689
H 3.7560 -1.0041 -1.5177
H 1.9802 1.8965 0.8222
H 2.4670 -1.4787 -0.4381
H -0.1153 0.6982 -1.7210
H 4.6752 -2.2350 0.4445
S -0.7154 2.1853 1.7721
H 2.1128 0.2544 1.5008
C -3.4288 -0.0619 1.2299
C 4.3746 -1.1913 0.5350
O -2.5263 2.0717 -1.1730
H -3.7136 0.9870 1.2981
H -3.2866 -0.4386 2.2436
C -0.3767 0.5269 1.1011
C -3.2586 1.1318 -1.9659
Si -1.8730 -0.2546 0.2362
H 3.9830 -1.0428 1.5410
C -1.9869 0.7311 -1.3662
H -1.4379 2.6321 0.7345
C -1.4653 -2.0292 -0.1458
H -4.2040 0.8086 -1.5457
H 5.2664 -0.5738 0.4255
H 3.6082 1.2156 -0.5120
H -2.2647 -2.5008 -0.7183
H -3.2486 1.3411 -3.0281
H -4.2501 -0.6202 0.7787

Structure: CCNCO[C@@H](S)[Si](C)(C)[C@@]1(O)CO1

18
C5H8O4S
O 0.1100 1.7457 0.1558
C 0.2202 -0.7652 -1.2421
H 2.9482 -1.1295 -1.2702
H -2.8506 0.4464 1.5297
C -1.1354 -0.4374 -0.6893
H 3.2400 -0.9788 0.4877
H 2.7380 0.4294 -0.4781
C -1.8826 0.9250 1.6433
O 0.7664 -1.2690 1.0135
C 1.1859 -0.9305 -0.0696
O -2.0984 -1.1435 -0.6531
H -1.1743 0.2857 2.1639
S -1.2390 1.2615 0.0406
H 0.1603 -1.7037 -1.7933
H -1.9791 1.8907 2.1347
H 0.5657 0.0278 -1.9047
C 2.6296 -0.6482 -0.3462
O -2.2050 1.9934 -0.7224

Structure: CC(=O)CC(=O)S(C)(=O)=O